# Geometry, calculated (gas phase, Å, at the energy minimum)

43
C16H19BN3O3P
H -0.5528 0.9735 -2.3225
H 6.1422 -4.0564 1.5145
C 4.6564 -3.6881 4.5301
C 5.6056 -4.0808 3.5957
C 4.2882 -3.0535 1.8626
H -3.8480 2.5318 -2.2170
H 6.4820 -4.6315 3.9045
O -1.3615 -0.3869 3.8382
H 2.2158 -1.7310 1.3414
H -3.3680 2.4102 -5.9069
H -3.4249 0.8534 2.7648
N -3.2628 1.7441 -0.4795
N 2.2285 -1.9421 2.3240
H -2.8759 0.7048 -5.8135
C -3.0086 0.9438 1.7719
C -1.2758 0.5769 0.1806
H -3.8439 2.8697 -3.9155
C -3.7154 1.5839 0.7690
C 3.3382 -2.6616 2.8070
H -0.4319 4.3454 -4.2353
P -1.1908 2.0961 -4.7408
H -2.0689 4.4011 -4.9127
C -2.5209 1.7240 -5.9581
H 2.7887 -2.6786 4.8811
H -0.7198 -0.8576 4.3933
O 0.3140 -0.8559 2.1653
C 3.5205 -2.9794 4.1514
H -0.6707 4.1145 -5.9696
C -1.5253 1.4044 -2.1304
C -1.7442 0.4166 1.4766
H -4.6967 1.9963 0.9675
H 4.7941 -3.9313 5.5739
N -3.3314 2.6871 -3.0736
H -2.0941 1.7952 -6.9583
C 1.1502 -1.5040 3.0115
C -1.0950 3.9175 -4.9851
C -2.0469 1.2484 -0.7845
C 5.4150 -3.7589 2.2562
O 0.9437 -1.6555 4.1985
H -0.3065 0.1890 -0.1030
C -2.1329 2.0387 -3.1701
H 4.1409 -2.8057 0.8189
B -0.9104 -0.3075 2.5778
SMILES: CP(C)/C(N)=C/c1cc(B(O)OC(=O)Nc2ccccc2)ccn1